Distorted molecules: calculated forces (eV/Å, ±0.009) and positions (Å); atoms in the order of the SMILES, hydrogens last

COC(=O)/C=C(\C)C(F)F:

Energy above the relaxed shape: 0.55 eV

atom  Fx (eV/Å)  Fy (eV/Å)  Fz (eV/Å)  x (Å)  y (Å)  z (Å)
C1    -0.01      0.00       -0.01      2.27   0.73   2.57
O2    -0.01      0.00       0.00       1.95   0.32   1.23
C3    0.02       0.00       -0.02      0.63   0.28   0.96
O4    0.08       0.03       0.11       -0.21  0.56   1.78
C5    -0.04      -0.01      -0.03      0.43   -0.15  -0.44
C6    0.03       0.08       0.25       -0.76  -0.30  -1.04
C7    0.13       1.35       3.37       -2.12  -0.09  -0.47
C8    -0.03      -0.01      -0.04      -0.72  -0.74  -2.48
F9    0.00       0.00       -0.01      -1.31  0.19   -3.27
F10   0.01       0.00       0.00       -1.44  -1.89  -2.63
H11   -0.01      0.00       0.00       3.35   0.70   2.63
H12   0.01       0.00       0.00       1.82   0.05   3.28
H13   0.00       0.01       0.00       1.90   1.73   2.75
H14   0.02       -0.01      -0.01      1.34   -0.34  -0.99
H15   0.01       0.06       0.12       -2.68  0.59   -1.11
H16   -0.20      -1.53      -3.92      -2.06  0.38   0.74
H17   -0.01      0.03       0.15       -2.66  -1.04  -0.46
H18   -0.01      0.01       0.01       0.29   -0.92  -2.85

C#CC/C(O)=C/C(=O)Cc1ccc(N)cc1:

Energy above the relaxed shape: 4.49 eV

atom  Fx (eV/Å)  Fy (eV/Å)  Fz (eV/Å)  x (Å)  y (Å)  z (Å)
C1    -2.51      -7.87      -5.79      4.15   1.00   0.57
C2    2.23       4.92       2.67       3.79   -0.02  -0.10
C3    1.14       -4.93      2.00       3.57   -1.00  -1.11
C4    -4.79      4.16       -1.62      2.25   -1.18  -1.60
O5    -3.21      -0.19      -1.07      2.11   -2.20  -2.40
C6    0.05       -8.50      -5.27      1.23   -0.09  -1.44
C7    2.01       -2.46      1.02       -0.06  -0.28  -2.16
O8    1.66       3.23       1.84       -0.38  -1.37  -2.85
C9    -2.69      -0.12      -3.01      -1.01  0.81   -1.77
C10   -2.44      -4.59      4.66       -1.49  0.73   -0.43
C11   1.14       -0.74      -6.32      -1.30  1.59   0.66
C12   -2.70      0.36       7.30       -1.68  1.50   1.89
C13   0.01       -3.89      -4.66      -2.41  0.41   2.34
N14   0.26       0.05       4.59       -2.97  0.21   3.54
C15   0.85       2.17       0.26       -2.66  -0.73  1.32
C16   -0.38      1.23       1.75       -2.17  -0.55  -0.02
H17   0.85       3.51       3.19       4.31   1.71   1.22
H18   0.51       2.79       -0.27      3.63   -2.18  -0.66
H19   0.43       0.77       -0.16      4.28   -1.16  -1.91
H20   2.16       0.52       1.31       1.02   -2.14  -2.81
H21   0.85       4.19       3.15       1.48   0.62   -0.83
H22   0.89       1.02       -0.94      -0.60  1.78   -1.82
H23   1.30       0.44       0.71       -1.92  0.71   -2.46
H24   1.58       2.72       -0.74      -0.84  2.46   0.39
H25   0.26       -1.44      -1.59      -1.61  2.37   2.66
H26   -0.74      -0.03      -1.48      -2.49  0.65   4.36
H27   -0.20      0.47       -0.87      -3.05  -0.77  3.85
H28   1.18       1.66       -0.68      -3.27  -1.66  1.66
H29   0.31       0.55       0.03       -2.39  -1.37  -0.72

COC[C@@H]1C=C[C@H](c2ccc(C)cc2)C=C1:

Energy above the relaxed shape: 1.93 eV

atom  Fx (eV/Å)  Fy (eV/Å)  Fz (eV/Å)  x (Å)  y (Å)  z (Å)
C1    -1.94      2.00       -1.11      -2.82  -4.12  1.00
O2    0.56       -0.51      -0.44      -1.65  -3.58  1.50
C3    2.43       1.36       3.69       -0.83  -3.15  0.43
C4    -2.86      -0.76      0.49       0.52   -2.55  1.14
C5    2.76       -0.81      -1.86      0.04   -1.37  2.03
C6    -0.25      1.81       -0.92      0.61   -0.17  1.94
C7    1.28       -3.17      1.02       1.58   0.29   0.85
C8    -2.99      1.42       -2.66      1.06   1.36   0.03
C9    4.03       -0.20      2.94       1.66   2.58   -0.13
C10   -4.26      0.32       -3.72      1.23   3.64   -0.80
C11   4.74       -0.13      3.76       -0.03  3.52   -1.67
C12   -0.72      2.78       1.33       -0.46  4.62   -2.47
C13   -1.37      -2.00      -1.27      -0.64  2.32   -1.53
C14   -0.73      -1.87      1.16       -0.10  1.27   -0.77
C15   0.49       1.87       0.76       1.96   -0.93  -0.05
C16   -0.12      0.62       0.73       1.47   -2.15  0.09
H17   1.37       -1.88      0.33       -3.49  -3.24  0.54
H18   0.02       0.36       -0.05      -2.67  -4.95  0.29
H19   -0.22      -0.49      0.83       -3.44  -4.46  1.80
H20   -0.73      1.18       -1.16      -1.31  -2.37  -0.06
H21   0.12       -1.58      -1.20      -0.50  -3.92  -0.20
H22   -0.26      0.96       -0.68      0.90   -3.40  1.79
H23   -1.47      -0.65      1.24       -0.62  -1.53  2.81
H24   0.12       -0.46      0.29       0.22   0.68   2.50
H25   -0.49      -0.33      -0.22      2.51   0.68   1.33
H26   -1.15      -0.15      -0.53      2.65   2.72   0.41
H27   0.65       1.05       0.06       1.80   4.51   -0.90
H28   -1.40      -0.62      -2.19      -1.01  4.25   -3.25
H29   0.92       -0.38      -0.82      -1.18  5.24   -1.85
H30   -0.17      -0.24      0.27       0.34   5.27   -2.86
H31   0.87       0.43       0.92       -1.52  2.06   -2.19
H32   0.70       1.17       -0.22      -0.69  0.30   -0.71
H33   -0.19      -0.07      -0.24      2.72   -0.71  -0.78
H34   0.25       -1.06      -0.53      1.80   -2.86  -0.63

NC/C(=C\C1CCC1)C1CC1:

Energy above the relaxed shape: 6.19 eV

atom  Fx (eV/Å)  Fy (eV/Å)  Fz (eV/Å)  x (Å)  y (Å)  z (Å)
N1    3.25       -3.33      -3.64      -0.44  -2.88  0.94
C2    -3.46      5.55       5.69       0.50   -2.09  0.03
C3    1.93       3.29       0.89       -0.48  -0.88  -0.42
C4    7.53       -13.96     3.68       -0.30  0.52   0.02
C5    -3.39      4.14       -4.73      0.81   0.81   1.11
C6    -3.28      3.44       3.31       1.76   1.90   0.46
C7    -2.13      1.05       -3.81      1.58   2.67   2.01
C8    6.80       2.38       -4.47      0.19   1.71   2.17
C9    -1.82      -0.09      1.31       -1.47  -1.34  -1.46
C10   -1.27      2.60       1.49       -1.06  -1.32  -2.88
C11   11.61      -0.04      2.62       -2.24  -0.25  -2.30
H12   -0.21      1.59       2.45       -0.63  -2.45  1.77
H13   -1.38      1.22       0.19       0.13   -3.76  1.12
H14   -1.21      -0.80      -0.85      1.43   -1.67  0.55
H15   1.24       -3.07      -4.14      0.69   -2.55  -0.80
H16   -6.27      7.30       -3.25      -0.89  1.12   -0.32
H17   1.48       -3.49      1.35       1.45   0.14   1.48
H18   1.29       -1.15      -0.40      2.77   1.94   0.16
H19   0.28       -0.62      0.07       1.18   2.56   -0.22
H20   -0.75      -1.82      -0.03      1.60   3.83   2.00
H21   2.08       -1.34      2.19       2.47   2.43   2.43
H22   -1.17      -2.10      5.67       0.20   1.37   3.07
H23   -2.96      1.37       -0.66      -0.45  2.40   1.79
H24   1.23       1.82       -1.42      -2.09  -2.24  -1.00
H25   0.53       0.96       0.60       -0.11  -0.99  -3.23
H26   -1.59      -2.21      -1.42      -1.32  -2.05  -3.54
H27   -0.96      -1.89      -0.10      -1.76  0.80   -2.22
H28   -7.39      -0.81      -2.57      -3.11  -0.26  -2.62